**Computed geometry and vibrations of C#C[C@@]1(C)N(C)[C@@H]2C[C@H](SC)CC[C@@]21CC, C14H23NS (gas phase, Å, at the energy minimum)**

39
C#C[C@@]1(C)N(C)[C@@H]2C[C@H](SC)CC[C@@]21CC C14H23NS
N 1.513 0.060 -1.093
C 0.732 1.559 0.809
H -0.933 -1.231 -4.652
H -1.562 3.950 2.255
H 2.860 0.062 -2.682
H -1.375 -0.434 2.585
H -2.053 -2.720 0.639
C 0.032 -1.204 -2.599
H 1.297 -1.061 1.284
C -0.474 -1.214 -3.694
H -2.261 -0.239 0.402
S -0.150 2.334 3.351
C -2.216 -2.260 -0.335
H -1.696 -2.858 -1.084
C -0.343 1.318 1.866
H -0.081 -2.128 1.460
C -0.356 -0.155 2.315
C 0.387 0.727 -0.421
H 0.846 -3.327 -1.160
H 1.702 1.247 1.198
H 0.161 4.291 1.956
H -3.282 -2.314 -0.550
H -0.238 1.296 -1.125
H 1.394 1.011 -2.993
C 1.505 -2.460 -1.114
H -1.996 -0.366 -1.323
C -0.566 3.957 2.693
H -1.315 1.577 1.436
H -0.555 4.650 3.532
C 0.209 -1.099 1.244
H 2.638 1.613 -1.873
H 0.244 -0.261 3.221
C 0.713 -1.176 -1.296
H 2.239 -2.552 -1.915
H 2.029 -2.453 -0.163
C -0.237 -0.666 -0.147
C -1.734 -0.814 -0.364
C 2.122 0.720 -2.226
H 0.801 2.619 0.561

Vibrational wavenumbers, cm⁻¹: 44, 68, 84, 89, 122, 135, 147, 165, 170, 188, 202, 205, 222, 229, 252, 272, 307, 314, 334, 368, 376, 411, 423, 458, 489, 501, 594, 617, 639, 652, 655, 681, 735, 757, 778, 797, 842, 894, 918, 933, 943, 962, 971, 978, 995, 1010, 1054, 1063, 1084, 1113, 1119, 1138, 1144, 1155, 1164, 1188, 1194, 1210, 1242, 1256, 1260, 1265, 1300, 1311, 1325, 1329, 1356, 1362, 1366, 1378, 1394, 1398, 1412, 1415, 1449, 1476, 1484, 1487, 1490, 1492, 1495, 1499, 1502, 1508, 1508, 1511, 1521, 2151, 2961, 2979, 3022, 3036, 3038, 3040, 3042, 3043, 3050, 3057, 3076, 3079, 3082, 3098, 3104, 3114, 3115, 3116, 3117, 3127, 3144, 3148, 3458
Zero-point energy: 9.332 eV
Entropy at 298.15 K (vibrations below 60 cm^-1 counted as 60): 561.4 J/(mol K)
Rotational constants (GHz): 0.843, 0.302, 0.268